# Calculated proton affinities (isolated molecules, 298.15 K, ±2 kJ/mol)

## C#CCCCCCN

ion formed: atom; proton affinity (kJ/mol)
- C#CCCCCC[NH3+]: N; 946

## C#CCCCCNC(C)=O

- C#CCCCCNC(C)=[OH+]: O; 910

## C#CCCCCO

- C#CCCCC[OH2+]: O; 838

## C#CCCCCS(C)(=O)=O

- C#CCCCCS(C)(=O)=[OH+]: O; 849

## C#CCCCS(C)(=O)=O

- C#CCCCS(C)(=O)=[OH+]: O; 847